Relaxed molecules, calculated positions (Å). Atoms in the order of the SMILES, hydrogens last

22
C8H11NO2
C 1.954 -0.583 3.191
C 1.082 -1.325 2.818
C 0.033 -2.212 2.327
C -0.275 -1.980 0.849
O -0.279 -2.909 0.071
C -0.587 -0.586 0.454
C -0.917 -0.296 -0.806
C -1.227 1.082 -1.310
O -1.245 2.050 -0.289
C -0.210 1.484 -2.381
N 1.066 1.742 -1.718
H 2.723 0.067 3.531
H -0.886 -2.032 2.891
H 0.312 -3.256 2.451
H -0.555 0.188 1.209
H -0.946 -1.104 -1.530
H -2.220 1.066 -1.765
H -0.328 2.346 -0.216
H -0.547 2.414 -2.837
H -0.166 0.716 -3.160
H 1.523 0.877 -1.461
H 1.695 2.252 -2.320

Bonds of each atom but hydrogen, with their lengths:
C1: C2 1.204, H12 1.063
C2: C1 1.204, C3 1.459
C3: C2 1.459, C4 1.527, H13 1.093, H14 1.088
C4: C3 1.527, O5 1.212, C6 1.482
O5: C4 1.212
C6: C4 1.482, C7 1.334, H15 1.082
C7: C6 1.334, C8 1.500, H16 1.085
C8: C7 1.500, O9 1.407, C10 1.531, H17 1.092
O9: C8 1.407, H18 0.966
C10: C8 1.531, N11 1.461, H19 1.089, H20 1.095
N11: C10 1.461, H21 1.011, H22 1.009

Double bonds: C4=O5, C6=C7
Triple bond: C1#C2

SMILES: C#CCC(=O)/C=C/[C@@H](O)CN

19
C6H7NO5
O 1.489 -1.572 1.297
C 0.542 -0.954 1.701
O 0.432 -0.480 2.949
C -0.677 -0.600 0.871
C -0.689 -1.335 -0.466
C 0.134 -0.442 -1.404
C -0.328 0.956 -1.031
N 0.674 2.021 -1.309
O 0.334 2.942 -2.033
O 1.767 1.891 -0.783
C -0.596 0.885 0.483
O -0.731 1.829 1.204
H 1.257 -0.692 3.403
H -1.560 -0.745 1.491
H -0.264 -2.331 -0.387
H -1.714 -1.419 -0.825
H 1.192 -0.539 -1.165
H -0.020 -0.668 -2.455
H -1.241 1.255 -1.543

Bonds of each atom but hydrogen, with their lengths:
O1: C2 1.201
C2: O1 1.201, O3 1.340, C4 1.517
O3: C2 1.340, H13 0.965
C4: C2 1.517, C5 1.526, C11 1.537, H14 1.089
C5: C4 1.526, C6 1.534, H15 1.086, H16 1.089
C6: C5 1.534, C7 1.519, H17 1.089, H18 1.086
C7: C6 1.519, N8 1.488, C11 1.539, H19 1.089
N8: C7 1.488, O9 1.220, O10 1.220
O9: N8 1.220
O10: N8 1.220
C11: C4 1.537, C7 1.539, O12 1.195
O12: C11 1.195

Double bonds: O1=C2, N8=O9, C11=O12

SMILES: O=C(O)[C@@H]1CC[C@H]([N+](=O)[O-])C1=O